Vibrations, calculated (gas phase, harmonic)

**CO[C@@H]1CCN(O)C(=O)C1, C6H11NO3**

Harmonic vibrations (cm^-1): 54, 94, 100, 207, 212, 248, 318, 353, 361, 412, 467, 514, 529, 593, 620, 722, 744, 862, 908, 936, 975, 994, 1082, 1120, 1129, 1152, 1180, 1188, 1212, 1225, 1265, 1268, 1337, 1353, 1384, 1391, 1400, 1446, 1464, 1482, 1488, 1507, 1516, 1522, 1572, 1702, 3004, 3008, 3057, 3060, 3065, 3070, 3110, 3121, 3129, 3147, 3550
Zero-point energy: 111.4 kcal/mol
Entropy at 298.15 K (vibrations below 60 cm^-1 counted as 60): 405.1 J/(mol K)
Rotational constants (GHz): 2.092, 1.078, 0.885

**CO[C@@H]1CCN(OC)C(=O)C1, C7H13NO3**

Harmonic vibrations (cm^-1): 44, 75, 90, 120, 159, 194, 215, 232, 316, 344, 355, 406, 446, 491, 529, 577, 610, 714, 743, 861, 902, 920, 974, 990, 1045, 1079, 1118, 1128, 1151, 1167, 1179, 1187, 1204, 1219, 1237, 1265, 1272, 1336, 1342, 1384, 1389, 1394, 1439, 1462, 1464, 1482, 1486, 1488, 1507, 1519, 1520, 1530, 1757, 2998, 3005, 3035, 3053, 3057, 3063, 3072, 3107, 3116, 3120, 3133, 3144, 3154
Zero-point energy: 128.8 kcal/mol
Entropy at 298.15 K (vibrations below 60 cm^-1 counted as 60): 438.1 J/(mol K)
Rotational constants (GHz): 2.012, 0.783, 0.673

**CO[C@@H]1CCNC(=O)C1, C6H11NO2**

Harmonic vibrations (cm^-1): 49, 95, 123, 212, 228, 313, 366, 404, 462, 509, 546, 593, 666, 728, 794, 866, 900, 958, 974, 1019, 1071, 1125, 1131, 1154, 1184, 1188, 1218, 1266, 1278, 1338, 1347, 1381, 1392, 1403, 1422, 1461, 1480, 1488, 1500, 1508, 1518, 1535, 1754, 2998, 3006, 3046, 3055, 3061, 3072, 3092, 3115, 3131, 3144, 3606
Zero-point energy: 109.0 kcal/mol
Entropy at 298.15 K (vibrations below 60 cm^-1 counted as 60): 385.8 J/(mol K)
Rotational constants (GHz): 2.281, 1.472, 1.101

**CON1CC[C@@H](C(=O)O)CC1=O, C7H11NO4**

Harmonic vibrations (cm^-1): 31, 61, 81, 125, 150, 166, 198, 207, 282, 336, 349, 447, 474, 486, 509, 575, 620, 636, 685, 710, 770, 843, 919, 953, 964, 1013, 1041, 1097, 1120, 1140, 1176, 1179, 1183, 1215, 1240, 1261, 1274, 1297, 1320, 1345, 1358, 1380, 1431, 1443, 1463, 1476, 1486, 1497, 1519, 1534, 1756, 1815, 3019, 3038, 3040, 3052, 3067, 3103, 3119, 3124, 3140, 3157, 3772
Zero-point energy: 117.6 kcal/mol
Entropy at 298.15 K (vibrations below 60 cm^-1 counted as 60): 450.4 J/(mol K)
Rotational constants (GHz): 2.201, 0.520, 0.449

**CON1CC[C@@H](C(N)=O)CC1=O, C7H12N2O3**

Harmonic vibrations (cm^-1): 51, 67, 73, 122, 154, 192, 196, 288, 317, 346, 352, 386, 406, 478, 506, 530, 564, 596, 631, 714, 719, 749, 837, 903, 917, 969, 997, 1042, 1074, 1106, 1120, 1128, 1169, 1179, 1203, 1225, 1241, 1253, 1316, 1332, 1344, 1362, 1381, 1405, 1442, 1463, 1481, 1487, 1494, 1520, 1534, 1645, 1742, 1755, 3030, 3038, 3058, 3059, 3077, 3108, 3119, 3123, 3126, 3156, 3590, 3722
Zero-point energy: 125.4 kcal/mol
Entropy at 298.15 K (vibrations below 60 cm^-1 counted as 60): 449.2 J/(mol K)
Rotational constants (GHz): 1.685, 0.684, 0.616

**CON1CC[C@@H](C2CC2)CC1=O, C9H15NO2**

Harmonic vibrations (cm^-1): 58, 64, 98, 123, 150, 156, 200, 214, 280, 343, 360, 382, 434, 476, 492, 531, 621, 674, 719, 781, 832, 837, 894, 910, 938, 956, 988, 1020, 1024, 1051, 1077, 1089, 1122, 1137, 1152, 1168, 1179, 1193, 1202, 1213, 1225, 1239, 1260, 1278, 1301, 1321, 1341, 1367, 1390, 1434, 1442, 1462, 1471, 1474, 1486, 1492, 1519, 1520, 1533, 1754, 2998, 3014, 3034, 3034, 3038, 3092, 3099, 3119, 3119, 3140, 3142, 3146, 3153, 3227, 3240
Zero-point energy: 147.3 kcal/mol
Entropy at 298.15 K (vibrations below 60 cm^-1 counted as 60): 451.8 J/(mol K)
Rotational constants (GHz): 2.351, 0.497, 0.433